**Isomers (calculated, isolated molecules, 298.15 K)**

C15H17F3 (±3 kJ/mol)

isomer: enthalpy above the lowest of these (kJ/mol)
- FC(F)(F)c1ccc([C@@H]2C[C@H]3CCC[C@@H]2C3)cc1: 0.0
- CC[C@@H]1CCC=C[C@H]1c1ccc(C(F)(F)F)cc1: 42.5
- C=C[C@H]1CC[C@H](c2ccc(C(F)(F)F)cc2)CC1: 49.2
- C=CC[C@@H]1CC[C@H](c2ccc(C(F)(F)F)cc2)C1: 74.3
- CC(C)(C)/C=C/C=C/c1ccc(C(F)(F)F)cc1: 83.1
- C=C(/C=C/C(C)(C)C)c1ccc(C(F)(F)F)cc1: 92.7
- CC(C)[C@@H]1C[C@H]1/C=C/c1ccc(C(F)(F)F)cc1: 128.5
- C=C[C@@H](Cc1ccccc1)C[C@H](C=C)C(F)(F)F: 129.4
- CC(C)/C=C(/c1ccc(C(F)(F)F)cc1)C1CC1: 142.5

C14H20ClN5O (±4 kJ/mol)

- C[C@@](CCN)(c1cc(Cl)ccn1)[C@H](N)OCc1ncc[nH]1: 0.0
- Cc1cncc(Cl)c1/N=N/[C@@H]1[C@@H]2NCC[C@@H]2CNC[C@@H]1O: 164.3

C10H23NOSSi (±1 kJ/mol)

- CC[C@@]1(N(O)[Si](C)(C)C)CC[C@@H](C)S1: 0.0
- CC[C@@]1(N(O)[Si](C)(C)C)CC[C@H](C)S1: 0.4

C9H7N3O (±2 kJ/mol)

- NC(=O)c1ccc2ncncc2c1: 0.0
- N#Cc1ccc2nc(CO)[nH]c2c1: 53.2
- COc1nc2ccc(C#N)cc2[nH]1: 64.1
- N#Cc1nc2ccc(CO)cc2[nH]1: 88.4
- c1ncc2nc3c(cc2n1)OCC3: 91.0
- COc1ccc2nc(C#N)[nH]c2c1: 114.5
- c1cncc(Oc2cnccn2)c1: 150.7
- N#CCc1cc(-c2ccco2)[nH]n1: 185.7
- O/N=C/c1ccc2ncncc2c1: 204.5
- C=Cc1ccc(C(=O)N=[N+]=[N-])cc1: 238.2
- O/N=C/c1ccc2ccnnc2c1: 300.7
- C(=C\c1nnon1)/c1ccccc1: 341.4

C10H15NO (±0.9 kJ/mol)

- NC(=O)[C@@H]1C[C@H]1/C=C/C1CCC1: 0.0
- NC(=O)[C@@H]1C[C@H]1/C=C\C1CCC1: 4.0
- NC(=O)[C@@H]1C[C@@H]1/C=C/C1CCC1: 4.4
- NC(=O)[C@@H]1C[C@@H]1/C=C\C1CCC1: 10.7

C8H16S2 (±0.8 kJ/mol)

- CS[C@H]1CC[C@H](SC)CC1: 0.0
- CS[C@H]1CC[C@@H](SC)CC1: 3.5